Computed bond lengths and angles (isolated molecules, atoms numbered as in the SMILES, hydrogens last)

NN[C@H]1SCC[C@H]2OCCCC[C@H](OC(=O)c3ccccn3)[C@H]21:

| bond | length (Å) |
| --- | --- |
| N1-N2 | 1.424 |
| N2-C3 | 1.440 |
| C3-S4 | 1.839 |
| S4-C5 | 1.806 |
| C5-C6 | 1.516 |
| C6-C7 | 1.523 |
| C7-O8 | 1.426 |
| O8-C9 | 1.418 |
| C9-C10 | 1.526 |
| C10-C11 | 1.531 |
| C11-C12 | 1.537 |
| C12-C13 | 1.529 |
| C13-O14 | 1.449 |
| O14-C15 | 1.329 |
| C15=O16 | 1.209 |
| C15-C17 | 1.501 |
| C17:C18 | 1.392 |
| C18:C19 | 1.387 |
| C19:C20 | 1.388 |
| C20:C21 | 1.391 |
| C21:N22 | 1.333 |
| C13-C23 | 1.529 |
| C23-C3 | 1.536 |
| C23-C7 | 1.525 |
| N22:C17 | 1.335 |

| angle | value (degrees) |
| --- | --- |
| N1-N2-C3 | 110.1 |
| N2-C3-S4 | 114.3 |
| N2-C3-C23 | 111.6 |
| S4-C3-C23 | 111.0 |
| C3-S4-C5 | 97.8 |
| S4-C5-C6 | 111.3 |
| C5-C6-C7 | 113.0 |
| C6-C7-O8 | 110.8 |
| C6-C7-C23 | 115.4 |
| O8-C7-C23 | 107.1 |
| C7-O8-C9 | 114.4 |
| O8-C9-C10 | 114.4 |
| C9-C10-C11 | 115.4 |
| C10-C11-C12 | 117.4 |

NN[C@H]1SCC[C@H]2OCCCC[C@H](OC(=O)c3ccccn3)[C@@H]21:

| bond | length (Å) |
| --- | --- |
| N1-N2 | 1.423 |
| N2-C3 | 1.454 |
| C3-S4 | 1.821 |
| S4-C5 | 1.808 |
| C5-C6 | 1.531 |
| C6-C7 | 1.526 |
| C7-O8 | 1.418 |
| O8-C9 | 1.418 |
| C9-C10 | 1.524 |
| C10-C11 | 1.529 |
| C11-C12 | 1.535 |
| C12-C13 | 1.531 |
| C13-O14 | 1.453 |
| O14-C15 | 1.349 |
| C15=O16 | 1.200 |
| C15-C17 | 1.503 |
| C17:C18 | 1.393 |
| C18:C19 | 1.389 |
| C19:C20 | 1.386 |
| C20:C21 | 1.393 |
| C21:N22 | 1.330 |
| C13-C23 | 1.530 |
| C23-C3 | 1.542 |
| C23-C7 | 1.524 |
| N22:C17 | 1.336 |

| angle | value (degrees) |
| --- | --- |
| N1-N2-C3 | 114.1 |
| N2-C3-S4 | 109.7 |
| N2-C3-C23 | 108.5 |
| S4-C3-C23 | 113.4 |
| C3-S4-C5 | 95.1 |
| S4-C5-C6 | 111.5 |
| C5-C6-C7 | 112.4 |
| C6-C7-O8 | 110.3 |
| C6-C7-C23 | 111.8 |
| O8-C7-C23 | 107.8 |
| C7-O8-C9 | 114.6 |
| O8-C9-C10 | 114.2 |
| C9-C10-C11 | 114.9 |
| C10-C11-C12 | 116.6 |

C[C@H]1C[C@]1(NC(=O)c1cccnc1)SC[C@@H]1CC[C@H]2CC[C@H]2O1:

| bond | length (Å) |
| --- | --- |
| C1-C2 | 1.504 |
| C2-C3 | 1.500 |
| C3-C4 | 1.503 |
| C4-N5 | 1.429 |
| N5-C6 | 1.363 |
| C6=O7 | 1.219 |
| C6-C8 | 1.496 |
| C8:C9 | 1.392 |
| C9:C10 | 1.385 |
| C10:C11 | 1.392 |
| C11:N12 | 1.334 |
| N12:C13 | 1.335 |
| C4-S14 | 1.783 |
| S14-C15 | 1.817 |
| C15-C16 | 1.520 |
| C16-C17 | 1.518 |
| C17-C18 | 1.523 |
| C18-C19 | 1.526 |
| C19-C20 | 1.547 |
| C20-C21 | 1.550 |
| C21-C22 | 1.543 |
| C22-O23 | 1.405 |
| C4-C2 | 1.517 |
| C13:C8 | 1.393 |
| O23-C16 | 1.424 |
| C22-C19 | 1.543 |

| angle | value (degrees) |
| --- | --- |
| C1-C2-C3 | 120.4 |
| C1-C2-C4 | 120.4 |
| C3-C2-C4 | 59.7 |
| C2-C3-C4 | 60.7 |
| C3-C4-N5 | 116.8 |
| C3-C4-S14 | 119.0 |
| C3-C4-C2 | 59.6 |
| N5-C4-S14 | 117.4 |
| N5-C4-C2 | 116.7 |
| S14-C4-C2 | 114.5 |
| C4-N5-C6 | 123.5 |
| N5-C6-O7 | 123.8 |
| N5-C6-C8 | 115.1 |
| O7-C6-C8 | 121.2 |

CS(=O)(=O)C(=C=O)CO:

| bond | length (Å) |
| --- | --- |
| C1-S2 | 1.765 |
| S2=O3 | 1.430 |
| S2=O4 | 1.436 |
| S2-C5 | 1.742 |
| C5=C6 | 1.319 |
| C6=O7 | 1.154 |
| C5-C8 | 1.516 |
| C8-O9 | 1.410 |

| angle | value (degrees) |
| --- | --- |
| C1-S2-O3 | 107.8 |
| C1-S2-O4 | 107.4 |
| C1-S2-C5 | 104.5 |
| O3-S2-O4 | 121.3 |
| O3-S2-C5 | 109.3 |
| O4-S2-C5 | 105.3 |
| S2-C5-C6 | 116.7 |
| S2-C5-C8 | 118.9 |
| C6-C5-C8 | 124.3 |
| C5-C6-O7 | 179.5 |
| C5-C8-O9 | 112.1 |

C=C[C@H](CC#N)N/C=C/Cl:

| bond | length (Å) |
| --- | --- |
| C1=C2 | 1.329 |
| C2-C3 | 1.509 |
| C3-C4 | 1.538 |
| C4-C5 | 1.463 |
| C5#N6 | 1.156 |
| C3-N7 | 1.441 |
| N7-C8 | 1.386 |
| C8=C9 | 1.336 |
| C9-Cl10 | 1.729 |

| angle | value (degrees) |
| --- | --- |
| C1-C2-C3 | 125.0 |
| C2-C3-C4 | 110.2 |
| C2-C3-N7 | 116.1 |
| C4-C3-N7 | 108.5 |
| C3-C4-C5 | 110.8 |
| C4-C5-N6 | 176.6 |
| C3-N7-C8 | 121.0 |
| N7-C8-C9 | 126.1 |
| C8-C9-Cl10 | 120.5 |

C=NC(=O)Cc1ccc(Cl)cc1:

| bond | length (Å) |
| --- | --- |
| C1=N2 | 1.268 |
| N2-C3 | 1.407 |
| C3=O4 | 1.207 |
| C3-C5 | 1.515 |
| C5-C6 | 1.509 |
| C6:C7 | 1.392 |
| C7:C8 | 1.391 |
| C8:C9 | 1.387 |
| C9-Cl10 | 1.731 |
| C9:C11 | 1.389 |
| C11:C12 | 1.388 |
| C12:C6 | 1.396 |

| angle | value (degrees) |
| --- | --- |
| C1-N2-C3 | 118.5 |
| N2-C3-O4 | 122.6 |
| N2-C3-C5 | 113.7 |
| O4-C3-C5 | 123.7 |
| C3-C5-C6 | 109.0 |
| C5-C6-C7 | 121.3 |
| C5-C6-C12 | 119.8 |
| C7-C6-C12 | 118.8 |
| C6-C7-C8 | 120.9 |
| C7-C8-C9 | 119.1 |
| C8-C9-Cl10 | 119.5 |
| C8-C9-C11 | 121.1 |
| Cl10-C9-C11 | 119.4 |
| C9-C11-C12 | 119.1 |